**Computed effects of one substituent (isolated molecules, 298.15 K, ±0.02 eV)**

**Bond dissociation enthalpy**

substituent: molecule, product, bond dissociation enthalpy (eV)
vinyl: C=CCCC(Br)c1cccs1, [CH2]C=C + [CH2]C(Br)c1cccs1, 3.220
propargyl: C#CCCCC(Br)c1cccs1, C#CC[CH2] + [CH2]C(Br)c1cccs1, 3.866
methylthio: CSCCC(Br)c1cccs1, [CH2]SC + [CH2]C(Br)c1cccs1, 3.519
4-methoxyphenyl: COc1ccc(CCC(Br)c2cccs2)cc1, [CH2]c1ccc(OC)cc1 + [CH2]C(Br)c1cccs1, 3.341
acetyl: CC(=O)CCC(Br)c1cccs1, [CH2]C(C)=O + [CH2]C(Br)c1cccs1, 3.634

trifluoromethyl: [N-]=[N+]=CCC(O)CC(F)(F)F, [N-]=[N+]=CC[CH]CC(F)(F)F + [OH], 4.152
fluoro: [N-]=[N+]=CCC(O)CF, [N-]=[N+]=CC[CH]CF + [OH], 4.210
H: CC(O)CC=[N+]=[N-], C[CH]CC=[N+]=[N-] + [OH], 4.200
carboxy: [N-]=[N+]=CCC(O)CC(=O)O, [N-]=[N+]=CC[CH]CC(=O)O + [OH], 4.271
ethyl: CCCC(O)CC=[N+]=[N-], CCC[CH]CC=[N+]=[N-] + [OH], 4.200

**Hydrolysis of the C(=O)-O bond with O**

substituent: molecule, product, reaction enthalpy (eV)
ethynyl: C#CCOC(=O)C(N)S(C)(=O)=O, C#CCO + CS(=O)(=O)C(N)C(=O)O, 0.159
methyl: CCOC(=O)C(N)S(C)(=O)=O, CCO + CS(=O)(=O)C(N)C(=O)O, 0.258
cyclopropyl: CS(=O)(=O)C(N)C(=O)OCC1CC1, CS(=O)(=O)C(N)C(=O)O + OCC1CC1, 0.241
aminomethyl: CS(=O)(=O)C(N)C(=O)OCCN, CS(=O)(=O)C(N)C(=O)O + NCCO, 0.143
acetyl: CC(=O)COC(=O)C(N)S(C)(=O)=O, CC(=O)CO + CS(=O)(=O)C(N)C(=O)O, 0.057